Computed forces (eV/Å, ±0.009) and positions (Å), a distorted molecule. Atoms in the order of the SMILES, hydrogens last

O=N[C@@H](CB(O)O)C(=O)O

Energy above the relaxed shape: 1.154 eV

atom,Fx (eV/Å),Fy (eV/Å),Fz (eV/Å),x (Å),y (Å),z (Å)
O1,-0.993,-0.030,-0.858,-0.792,-0.639,2.322
N2,1.664,-0.315,0.597,-1.452,-0.773,1.303
C3,2.425,6.040,1.974,-0.564,-1.166,0.102
C4,-0.440,1.604,0.004,-0.783,-0.071,-0.943
B5,-0.258,-2.055,-1.600,-0.144,1.417,-0.611
O6,-0.272,0.434,1.233,0.547,1.988,-1.674
O7,0.505,0.756,0.430,-0.497,1.973,0.564
C8,-7.711,-0.357,-1.769,0.969,-1.176,0.532
O9,4.466,4.865,-0.491,1.579,-0.220,0.407
O10,1.055,-4.644,1.582,1.256,-2.285,1.009
H11,-1.884,-5.232,-1.698,-0.911,-2.011,-0.216
H12,0.452,-0.230,0.075,-1.877,0.111,-1.031
H13,0.133,-0.269,0.222,-0.463,-0.355,-1.948
H14,-0.049,-0.398,-0.213,0.817,2.899,-1.483
H15,-0.298,-0.092,0.017,0.034,2.740,0.804
H16,1.203,-0.077,0.494,2.188,-2.356,1.145